Calculated tautomers (isolated molecules, 298.15 K, ±0.3 to 0.8 kcal/mol):

tautomer A: tautomer B; ΔH (A to B) (kcal/mol); ΔG (A to B) (kcal/mol)
C=C(O)OCOC(=N)Cc1ccc(C#N)cc1: CC(=O)OCOC(=N)Cc1ccc(C#N)cc1; -25.4; -26.4
C#CCOC(O)=CC: C#CCOC(=O)CC; -25.9; -25.8
N=C1C=CC(=C2CC(Cl)=NN2)C=C1: Nc1ccc(-c2cc(Cl)[nH]n2)cc1; -37.2; -37.2
Nc1ccc(-c2cc(Cl)n[nH]2)cc1: Nc1ccc(-c2cc(Cl)[nH]n2)cc1; 1.2; 1.2
N=C1C=CC(=C2C=C(Cl)N=N2)CC1: Nc1ccc(-c2cc(Cl)[nH]n2)cc1; -44.5; -44.6
NC1=CCC(=C2C=C(Cl)N=N2)C=C1: Nc1ccc(-c2cc(Cl)[nH]n2)cc1; -45.7; -45.4
COC1(C=C(O)c2ccccc2)CCCCCC1: COC1(CC(=O)c2ccccc2)CCCCCC1; -5.2; -5.2
COCC=C(O)C=C[Si](C)(C)C: COCCC(=O)C=C[Si](C)(C)C; -5.1; -5.8
CC(C)(C)C1=CC(=O)OC1=C(O)O: CC(C)(C)c1cc(O)oc1C(=O)O; -6.9; -6.9
CC(C)(C)C1=CC(=O)OC1C(=O)O: CC(C)(C)c1cc(O)oc1C(=O)O; 9.4; 9.7
CC(C)(C)C1=C(C(=O)O)OC(=O)C1: CC(C)(C)c1cc(O)oc1C(=O)O; 5.2; 5.3
OC(=CBr)NCCl: O=C(CBr)NCCl; -20.7; -21.1
OC(CBr)=NCCl: O=C(CBr)NCCl; -14.4; -14.7
C=C(O)C=C(N)OCc1ccc([N+](=O)[O-])cc1: CC(=O)CC(=N)OCc1ccc([N+](=O)[O-])cc1; -17.6; -18.2
C=C(O)CC(=N)OCc1ccc([N+](=O)[O-])cc1: CC(=O)CC(=N)OCc1ccc([N+](=O)[O-])cc1; -11.2; -12.0
CC(=O)C=C(N)OCc1ccc([N+](=O)[O-])cc1: CC(=O)CC(=N)OCc1ccc([N+](=O)[O-])cc1; 2.6; 2.6
CC(O)=CC(=N)OCc1ccc([N+](=O)[O-])cc1: CC(=O)CC(=N)OCc1ccc([N+](=O)[O-])cc1; -0.1; -0.7
C#CC1C(=S)C=CC=C1C(C)=O: C#Cc1c(S)cccc1C(C)=O; -28.6; -28.4
C#CC1C(=S)C=CC=C1C(=C)O: C#Cc1c(S)cccc1C(C)=O; -38.7; -39.1
C#Cc1c(S)cccc1C(=C)O: C#Cc1c(S)cccc1C(C)=O; -10.8; -10.9
N=C(O)C1CCC(c2ccccc2)CC1: NC(=O)C1CCC(c2ccccc2)CC1; -12.2; -13.1
NC(O)=C1CCC(c2ccccc2)CC1: NC(=O)C1CCC(c2ccccc2)CC1; -24.1; -25.0
C=C(O)OCC=CCOO: CC(=O)OCC=CCOO; -27.3; -26.6
C=C(O)NCNCN(C)C: CC(=O)NCNCN(C)C; -26.7; -27.6
CC(O)=NCNCN(C)C: CC(=O)NCNCN(C)C; -14.3; -14.7